# Computed electron affinities of radicals (isolated molecules, 298.15 K, machine-learned potential, ±0.6 kcal/mol)

| radical | anion | electron affinity (kcal/mol) |
| --- | --- | --- |
| [CH2]S(=O)(=O)OC(C)c1ccc(C#N)cc1 | [CH2-]S(=O)(=O)OC(C)c1ccc(C#N)cc1 | 63.9 |